**Enthalpies of isomers (calculated, isolated molecules, 298.15 K)**

C6H7N (±1.4 kJ/mol)

isomer: enthalpy above the lowest of these (kJ/mol)
C#CCNCC#C: 379
C#C/C=C/C=N/C: 258
C#CC/C=C/C=N: 252
C#CC(=C)/C=C/N: 242
CC#C/C=C\C=N: 225
CCC#CCC#N: 181
C#CC[C@@H](C)C#N: 176
C#C[C@@H](C)CC#N: 175
CC=C=CCC#N: 174
N#CC[C@@H]1C=CC1: 162
C=C(C)/C=C/C#N: 98
Cc1cccnc1 (3-methylpyridine): 0

C6H12N2O3 (±0.9 kJ/mol)

N[C@@H]1CCC[C@@H](O[N+](=O)[O-])C1: 0
N[C@@H]1CCC[C@H](O[N+](=O)[O-])C1: 0

C8H6N4OS (±3 kJ/mol)

O=C(Nc1cccnc1)c1nncs1: 91
O=C(Nc1ccccn1)c1ncns1: 0

C7H7NOS (±0.8 kJ/mol)

S/C=C\C=N/c1ccco1: 23
S/C=C/C=N\c1ccco1: 17
S/C=C/C=N/c1ccco1: 2
S/C=C\C=N\c1ccco1: 0

C7H12N2 (±0.8 kJ/mol)

C#CC/N=C\CN(C)C: 11
C#CC/N=C/CN(C)C: 0

C7H16N2O (±0.8 kJ/mol)

COC/C=C\N(C)CCN: 18
COC/C=C/N(C)CCN: 0

C6H7BrO3 (±0.8 kJ/mol)

O=C(O)C/C=C\C(=O)CBr: 1
O=C(O)C/C=C/C(=O)CBr: 0

C9H17B2N2O4P (±1.2 kJ/mol)

C[P@@](CB(O)O)[C@@H](N)c1[nH]cc2c1[C@@H](B(O)O)C2: 10
C[P@@](CB(O)O)[C@@H](N)c1[nH]cc2c1[C@H](B(O)O)C2: 5
C[P@@](CB(O)O)[C@H](N)c1[nH]cc2c1[C@H](B(O)O)C2: 4
C[P@@](CB(O)O)[C@H](N)c1[nH]cc2c1[C@@H](B(O)O)C2: 0